Reaction enthalpies from bond strengths (calculated, gas phase, 298.15 K, bond dissociation enthalpies in kcal/mol, from a machine-learned potential, ±0.6 kcal/mol):

C=CC(F)(F)c1nnnn1C#N + chloromethane (CCl) -> CC(F)(F)c1nnnn1C#N + vinyl chloride (C=CCl); broken C-C in C=CC(F)(F)c1nnnn1C#N 100.4, C-Cl in chloromethane (CCl) 83.6; formed C-C in CC(F)(F)c1nnnn1C#N 94.4, C-Cl in vinyl chloride (C=CCl) 94.6; ΔH 184.0 - 189.0 = -5.0 kcal/mol

C=CC(O)c1nncs1 + chloromethane (CCl) -> CC(O)c1nncs1 + vinyl chloride (C=CCl); broken C-C in C=CC(O)c1nncs1 86.7, C-Cl in chloromethane (CCl) 83.6; formed C-C in CC(O)c1nncs1 77.0, C-Cl in vinyl chloride (C=CCl) 94.6; ΔH 170.3 - 171.6 = -1.3 kcal/mol